Computed vibrations (gas phase, harmonic):

**C=C[C@H]1C[C@@H](C(C)(C)C)C(=O)O1, C10H16O2**

Frequencies (harmonic, cm-1): 57, 75, 86, 111, 182, 227, 255, 262, 271, 289, 314, 322, 348, 372, 400, 453, 485, 525, 582, 656, 684, 732, 787, 836, 905, 952, 953, 954, 965, 972, 988, 1015, 1026, 1044, 1066, 1079, 1115, 1158, 1191, 1221, 1226, 1265, 1284, 1303, 1315, 1320, 1349, 1363, 1375, 1402, 1405, 1431, 1472, 1485, 1492, 1499, 1500, 1514, 1516, 1530, 1700, 1839, 3004, 3024, 3028, 3034, 3039, 3061, 3095, 3100, 3102, 3108, 3125, 3133, 3142, 3148, 3164, 3243
Zero-point energy: 640.3 kJ/mol
Entropy at 298.15 K (vibrations below 60 cm^-1 counted as 60): 459.2 J/(mol K)
Rotational constants (GHz): 1.710, 0.594, 0.501

**C=C[C@](N)(C#N)CCOC, C7H12N2O**

Frequencies (harmonic, cm-1): 39, 91, 98, 133, 154, 175, 233, 258, 288, 321, 334, 367, 413, 488, 512, 568, 628, 684, 709, 841, 892, 954, 965, 984, 1004, 1020, 1048, 1094, 1147, 1171, 1192, 1203, 1252, 1275, 1296, 1329, 1345, 1388, 1432, 1444, 1465, 1484, 1501, 1513, 1530, 1654, 1694, 2269, 2991, 3004, 3028, 3058, 3064, 3115, 3146, 3157, 3170, 3257, 3500, 3594
Zero-point energy: 490.2 kJ/mol
Entropy at 298.15 K (vibrations below 60 cm^-1 counted as 60): 434.8 J/(mol K)
Rotational constants (GHz): 2.150, 0.849, 0.742

**N#CC[C@H]1C=CCC[C@H]1Oc1ccccc1, C14H15NO**

Frequencies (harmonic, cm-1): 22, 44, 58, 88, 115, 150, 179, 199, 256, 286, 344, 372, 383, 414, 418, 437, 510, 548, 561, 604, 624, 639, 681, 702, 762, 772, 808, 833, 840, 888, 902, 931, 952, 966, 978, 983, 990, 997, 1010, 1016, 1046, 1067, 1096, 1102, 1105, 1123, 1170, 1191, 1199, 1220, 1234, 1267, 1274, 1286, 1325, 1341, 1357, 1362, 1373, 1389, 1398, 1402, 1442, 1474, 1479, 1490, 1493, 1532, 1637, 1651, 1705, 2295, 3020, 3033, 3041, 3052, 3071, 3077, 3102, 3126, 3149, 3174, 3184, 3191, 3202, 3211, 3219
Zero-point energy: 679.7 kJ/mol
Entropy at 298.15 K (vibrations below 60 cm^-1 counted as 60): 492.7 J/(mol K)
Rotational constants (GHz): 0.775, 0.400, 0.314

**N#CC[C@H]1C=CCC[C@@H]1Oc1ccccc1, C14H15NO**

Frequencies (harmonic, cm-1): 29, 50, 53, 88, 92, 144, 201, 224, 240, 308, 313, 368, 379, 415, 420, 445, 504, 514, 543, 592, 623, 648, 703, 721, 750, 764, 813, 833, 850, 879, 895, 901, 928, 951, 979, 987, 997, 1014, 1020, 1046, 1063, 1080, 1090, 1108, 1111, 1141, 1171, 1188, 1198, 1219, 1247, 1261, 1275, 1294, 1327, 1333, 1340, 1360, 1365, 1379, 1402, 1420, 1437, 1477, 1486, 1491, 1506, 1532, 1637, 1652, 1703, 2295, 3017, 3022, 3032, 3048, 3069, 3076, 3105, 3120, 3152, 3178, 3184, 3191, 3204, 3212, 3219
Zero-point energy: 679.7 kJ/mol
Entropy at 298.15 K (vibrations below 60 cm^-1 counted as 60): 494.4 J/(mol K)
Rotational constants (GHz): 0.919, 0.332, 0.296

**O=S(=O)([C@H]1CC[C@H]1C(F)F)[C@@]1(Cl)CCCO1, C9H13ClF2O3S**

Frequencies (harmonic, cm-1): 21, 49, 58, 78, 84, 117, 129, 176, 190, 200, 217, 260, 292, 301, 340, 351, 380, 388, 438, 482, 531, 578, 596, 620, 699, 708, 728, 806, 834, 897, 906, 914, 951, 957, 966, 981, 1013, 1020, 1064, 1087, 1090, 1113, 1125, 1134, 1147, 1182, 1190, 1210, 1215, 1225, 1244, 1251, 1274, 1277, 1283, 1316, 1337, 1339, 1356, 1373, 1390, 1397, 1461, 1485, 1485, 1500, 1506, 1533, 3063, 3070, 3080, 3082, 3088, 3091, 3123, 3133, 3134, 3145, 3153, 3170, 3170
Zero-point energy: 588.2 kJ/mol
Entropy at 298.15 K (vibrations below 60 cm^-1 counted as 60): 532.5 J/(mol K)
Rotational constants (GHz): 0.905, 0.277, 0.263

**O=S(=O)([C@H]1CC[C@@H]1C(F)F)[C@]1(Cl)CCCO1, C9H13ClF2O3S**

Frequencies (harmonic, cm-1): 25, 42, 51, 67, 72, 127, 147, 158, 173, 208, 234, 263, 271, 278, 310, 334, 387, 395, 474, 506, 549, 592, 594, 622, 697, 715, 790, 797, 834, 901, 907, 910, 942, 951, 965, 981, 994, 1013, 1042, 1079, 1087, 1112, 1130, 1136, 1144, 1181, 1187, 1212, 1219, 1226, 1231, 1260, 1272, 1275, 1276, 1311, 1338, 1357, 1371, 1382, 1396, 1410, 1433, 1484, 1488, 1500, 1509, 1531, 3063, 3071, 3079, 3090, 3092, 3109, 3131, 3131, 3137, 3146, 3152, 3164, 3169
Zero-point energy: 588.5 kJ/mol
Entropy at 298.15 K (vibrations below 60 cm^-1 counted as 60): 534.5 J/(mol K)
Rotational constants (GHz): 0.625, 0.361, 0.308